Calculated conformers (gas phase, atoms numbered as in the SMILES, hydrogens last, machine-learned potential, ±0.1 kcal/mol)

**CP(C)S[C@@H]1C[C@H](S)[C@H]1C#N**

| conformer | shape | relative energy (kcal/mol) |
| --- | --- | --- |
| 1 | C1-P2-S4-C5 -121°; P2-S4-C5-C6 54°; C6-C7-S8-H22 -50° | 0.00 |
| 2 | C1-P2-S4-C5 161°; P2-S4-C5-C6 -165°; C6-C7-S8-H22 -50° | 0.36 |
| 3 | C1-P2-S4-C5 -119°; P2-S4-C5-C6 54°; C6-C7-S8-H22 175° | 0.41 |
| 4 | C1-P2-S4-C5 -99°; P2-S4-C5-C6 -164°; C6-C7-S8-H22 175° | 0.42 |
| 5 | C1-P2-S4-C5 -98°; P2-S4-C5-C6 -165°; C6-C7-S8-H22 87° | 1.25 |

**NC[C@@H]1CCC[C@@H](c2ccccc2)C1**

| conformer | shape | relative energy (kcal/mol) |
| --- | --- | --- |
| 1 | H15-N1-C2-C3 65°; N1-C2-C3-C4 -176°; C6-C7-C8-C9 -121°; C2 on C3 axial; C8 on C7 equatorial | 0.00 |
| 2 | H15-N1-C2-C3 72°; N1-C2-C3-C4 -62°; C6-C7-C8-C9 61°; C2 on C3 axial; C8 on C7 equatorial | 0.35 |
| 3 | H15-N1-C2-C3 169°; N1-C2-C3-C4 65°; C6-C7-C8-C9 58°; C2 on C3 axial; C8 on C7 equatorial | 2.51 |
| 4 | H15-N1-C2-C3 -174°; N1-C2-C3-C4 -170°; C6-C7-C8-C9 -111° | 4.36 |
| 5 | H15-N1-C2-C3 60°; N1-C2-C3-C4 -67°; C6-C7-C8-C9 57° | 4.46 |

**NC[C@@H]1CCC[C@H](c2ccccc2)C1**

| conformer | shape | relative energy (kcal/mol) |
| --- | --- | --- |
| 1 | H15-N1-C2-C3 56°; N1-C2-C3-C4 -175°; C6-C7-C8-C9 118°; C2 on C3 equatorial; C8 on C7 equatorial | 0.00 |
| 2 | H15-N1-C2-C3 72°; N1-C2-C3-C4 -63°; C6-C7-C8-C9 119°; C2 on C3 equatorial; C8 on C7 equatorial | 0.04 |
| 3 | H15-N1-C2-C3 -57°; N1-C2-C3-C4 -62°; C6-C7-C8-C9 118°; C2 on C3 equatorial; C8 on C7 equatorial | 0.05 |
| 4 | H15-N1-C2-C3 76°; N1-C2-C3-C4 64°; C6-C7-C8-C9 120°; C2 on C3 equatorial; C8 on C7 equatorial | 0.43 |
| 5 | H15-N1-C2-C3 174°; N1-C2-C3-C4 -66°; C6-C7-C8-C9 -62° | 5.87 |